Bond dissociation enthalpy by substituent (computed, isolated molecules, 298.15 K, from a machine-learned potential, ±1.9 kJ/mol):

substituent: molecule, product, bond dissociation enthalpy (kJ/mol)
- aminomethyl: CSCC(=O)NCCN, CSCC(=O)[N]CCN + [H], 452.8
- dimethylamino: CSCC(=O)NCN(C)C, CSCC(=O)[N]CN(C)C + [H], 453.5
- tert-butyl: CSCC(=O)NCC(C)(C)C, CSCC(=O)[N]CC(C)(C)C + [H], 453.7
- vinyl: C=CCNC(=O)CSC, C=CC[N]C(=O)CSC + [H], 455.5
- ethyl: CCCNC(=O)CSC, CCC[N]C(=O)CSC + [H], 455.7
- hydroxymethyl: CSCC(=O)NCCO, CSCC(=O)[N]CCO + [H], 455.8
- cyclopropyl: CSCC(=O)NCC1CC1, CSCC(=O)[N]CC1CC1 + [H], 456.6
- isopropyl: CSCC(=O)NCC(C)C, CSCC(=O)[N]CC(C)C + [H], 457.2
- hydroxy: CSCC(=O)NCO, CSCC(=O)[N]CO + [H], 457.9
- amino: CSCC(=O)NCN, CSCC(=O)[N]CN + [H], 458.0
- ethynyl: C#CCNC(=O)CSC, C#CC[N]C(=O)CSC + [H], 458.7
- acetoxy: CSCC(=O)NCOC(C)=O, CSCC(=O)[N]COC(C)=O + [H], 459.5
- methoxy: COCNC(=O)CSC, COC[N]C(=O)CSC + [H], 459.9
- benzyl: CSCC(=O)NCCc1ccccc1, CSCC(=O)[N]CCc1ccccc1 + [H], 461.4
- trifluoromethyl: CSCC(=O)NCC(F)(F)F, CSCC(=O)[N]CC(F)(F)F + [H], 462.5
- 2-oxopropyl: CSCC(=O)NCCC(C)=O, CSCC(=O)[N]CCC(C)=O + [H], 464.9
- chloro: CSCC(=O)NCCl, CSCC(=O)[N]CCl + [H], 465.1
- carboxy: CSCC(=O)NCC(=O)O, CSCC(=O)[N]CC(=O)O + [H], 465.3
- acetamido: CSCC(=O)NCNC(C)=O, CSCC(=O)[N]CNC(C)=O + [H], 467.0
- nitro: CSCC(=O)NC[N+](=O)[O-], CSCC(=O)[N]C[N+](=O)[O-] + [H], 469.6